**Conformers, computed (isolated molecules, atoms numbered as in the SMILES, hydrogens last, machine-learned potential, ±0.4 kJ/mol)**

CCO[C@]1(OC[C@H]2CNCS2)CCS[C@@H]2C[C@@H]21

| conformer | shape | energy above the lowest (kJ/mol) |
| --- | --- | --- |
| 1 | C1-C2-O3-C4 169°; C2-O3-C4-O5 -63°; O3-C4-O5-C6 -59°; C4-O5-C6-C7 164°; O5-C6-C7-C8 62° | 0.00 |
| 2 | C1-C2-O3-C4 72°; C2-O3-C4-O5 -76°; O3-C4-O5-C6 -59°; C4-O5-C6-C7 164°; O5-C6-C7-C8 67° | 4.60 |
| 3 | C1-C2-O3-C4 -177°; C2-O3-C4-O5 -57°; O3-C4-O5-C6 -60°; C4-O5-C6-C7 169°; O5-C6-C7-C8 175° | 6.34 |
| 4 | C1-C2-O3-C4 170°; C2-O3-C4-O5 -63°; O3-C4-O5-C6 -53°; C4-O5-C6-C7 -110°; O5-C6-C7-C8 -170° | 9.26 |
| 5 | C1-C2-O3-C4 -174°; C2-O3-C4-O5 -59°; O3-C4-O5-C6 -177°; C4-O5-C6-C7 -160°; O5-C6-C7-C8 69° | 18.61 |

CCO[C@]1(OC[C@@H]2CNCS2)CCS[C@@H]2C[C@H]21

| conformer | shape | energy above the lowest (kJ/mol) |
| --- | --- | --- |
| 1 | C1-C2-O3-C4 -164°; C2-O3-C4-O5 63°; O3-C4-O5-C6 50°; C4-O5-C6-C7 160°; O5-C6-C7-C8 47°; O3 on C4 equatorial; O5 on C4 axial; C16 on C15 equatorial; C16 on C17 equatorial; hydrogen bond N9-H···O5 2.23 Å | 0.00 |
| 2 | C1-C2-O3-C4 -179°; C2-O3-C4-O5 -64°; O3-C4-O5-C6 -57°; C4-O5-C6-C7 171°; O5-C6-C7-C8 -67°; O3 on C4 equatorial; O5 on C4 axial; C16 on C15 equatorial; C16 on C17 equatorial | 0.90 |
| 3 | C1-C2-O3-C4 178°; C2-O3-C4-O5 -64°; O3-C4-O5-C6 -58°; C4-O5-C6-C7 178°; O5-C6-C7-C8 -63° | 3.00 |
| 4 | C1-C2-O3-C4 -105°; C2-O3-C4-O5 -66°; O3-C4-O5-C6 -48°; C4-O5-C6-C7 -166°; O5-C6-C7-C8 179°; O3 on C4 equatorial; O5 on C4 axial; C16 on C15 equatorial; C16 on C17 equatorial | 9.04 |

C=C[C@H]1C(=O)N[C@@H]1B(O)O

| conformer | shape | energy above the lowest (kJ/mol) |
| --- | --- | --- |
| 1 | C1-C2-C3-C4 130°; N6-C7-B8-O9 169°; C7-B8-O9-H17 177°; C7-B8-O10-H18 2° | 0.00 |
| 2 | C1-C2-C3-C4 11°; N6-C7-B8-O9 -13°; C7-B8-O9-H17 2°; C7-B8-O10-H18 177° | 0.06 |
| 3 | C1-C2-C3-C4 127°; N6-C7-B8-O9 175°; C7-B8-O9-H17 178°; C7-B8-O10-H18 -178° | 16.57 |